Bonds broken and formed (computed, isolated molecules, 298.15 K, bond dissociation enthalpies in kcal/mol, from a machine-learned potential, ±0.5 kcal/mol)

C=CC(=O)OCCCl + F (hydrogen fluoride) -> C=CC(=O)F + OCCCl; broken C-O in C=CC(=O)OCCCl 99.3, F-H in F (hydrogen fluoride) 136.3; formed C-F in C=CC(=O)F 120.8, O-H in OCCCl 106.7; ΔH 235.6 - 227.5 = 8.1 kcal/mol